C36 fullerenes with a closed shell (±4 kcal/mol), calculated:

- C36 no. 6: pairs of pentagons that share an edge 14, roundness (shortest over longest axis) 0.77, energy above the lowest C36 cage with a closed shell 29.0 kcal/mol
- C36 no. 8: pairs of pentagons that share an edge 14, roundness (shortest over longest axis) 0.78, energy above the lowest C36 cage with a closed shell 25.0 kcal/mol
- C36 no. 11: pairs of pentagons that share an edge 13, roundness (shortest over longest axis) 0.78, energy above the lowest C36 cage with a closed shell 14.5 kcal/mol
- C36 no. 5: pairs of pentagons that share an edge 16, roundness (shortest over longest axis) 0.67, energy above the lowest C36 cage with a closed shell 91.4 kcal/mol
- C36 no. 9: pairs of pentagons that share an edge 13, roundness (shortest over longest axis) 0.88, energy above the lowest C36 cage with a closed shell 6.3 kcal/mol
- C36 no. 2: pairs of pentagons that share an edge 18, roundness (shortest over longest axis) 0.62, energy above the lowest C36 cage with a closed shell 108.3 kcal/mol
- C36 no. 14: pairs of pentagons that share an edge 12, roundness (shortest over longest axis) 0.91, energy above the lowest C36 cage with a closed shell 0.0 kcal/mol
- C36 no. 7: pairs of pentagons that share an edge 14, roundness (shortest over longest axis) 0.77, energy above the lowest C36 cage with a closed shell 36.6 kcal/mol

---

C54 fullerenes with a closed shell (machine-learned potential, ±0.17 eV):

cage,pairs of pentagons that share an edge,roundness (shortest over longest axis),energy above the lowest C54 cage with a closed shell (eV)
C54 no. 533,7,0.76,3.00
C54 no. 303,8,0.76,3.55
C54 no. 463,8,0.74,3.99
C54 no. 264,9,0.72,4.23
C54 no. 111,9,0.64,4.66
C54 no. 188,10,0.68,4.97
C54 no. 228,10,0.66,6.16
C54 no. 13,14,0.53,8.69

---

C54 fullerenes with a closed shell (machine-learned potential, ±4 kcal/mol):

- C54 no. 320: pairs of pentagons that share an edge 7, roundness (shortest over longest axis) 0.73, energy above the lowest C54 cage with a closed shell 71.9 kcal/mol
- C54 no. 154: pairs of pentagons that share an edge 8, roundness (shortest over longest axis) 0.68, energy above the lowest C54 cage with a closed shell 75.5 kcal/mol
- C54 no. 262: pairs of pentagons that share an edge 8, roundness (shortest over longest axis) 0.78, energy above the lowest C54 cage with a closed shell 78.4 kcal/mol
- C54 no. 11: pairs of pentagons that share an edge 13, roundness (shortest over longest axis) 0.54, energy above the lowest C54 cage with a closed shell 201.9 kcal/mol